Calculated geometry and vibrations (gas phase, Å, at the energy minimum):

C/C(O)=C\C1CCC1, C7H12O:

20
C7H12O
H -2.6294 0.7211 -2.0539
C 0.7855 -1.0167 2.3317
H 0.5889 0.6887 -3.3643
H 0.4435 2.2586 -2.5892
C 0.3439 -1.6210 0.9821
H 1.2008 0.1211 0.0233
H 0.4297 -1.4877 3.2444
H 1.0140 -2.3119 0.4747
C -0.8649 0.1477 -0.5235
H 1.8688 -0.9173 2.3819
C 0.1235 0.3060 1.8922
H 0.6040 1.2463 2.1543
H 1.3809 0.9759 -1.8087
H -0.6448 -2.0744 1.0594
C 0.4964 1.1869 -2.3998
C 0.2325 -0.1784 0.4227
H -0.9220 0.3403 2.2010
H -1.8666 -0.1201 -0.1913
C -0.7495 0.7333 -1.7209
O -1.8355 1.0016 -2.5161

Vibrational wavenumbers, cm⁻¹: 45, 109, 124, 154, 238, 343, 398, 437, 453, 483, 490, 653, 786, 798, 837, 873, 914, 936, 946, 998, 1022, 1036, 1067, 1108, 1183, 1201, 1220, 1228, 1252, 1255, 1266, 1281, 1281, 1351, 1416, 1465, 1482, 1484, 1491, 1495, 1517, 1739, 3051, 3053, 3056, 3067, 3078, 3104, 3113, 3114, 3116, 3133, 3165, 3825
Zero-point energy: 111.1 kcal/mol
Entropy at 298.15 K (vibrations below 60 cm^-1 counted as 60): 382.7 J/(mol K)
Rotational constants (GHz): 4.977, 0.971, 0.934

C/C(O)=C/CO, C4H8O2:

14
C4H8O2
H 0.6803 0.7664 -1.4384
H -0.2472 -1.0419 1.3727
H 2.2005 -0.7126 0.4805
H -1.1674 2.1764 -0.8263
O -0.7657 -0.2229 1.3965
C 1.4736 -0.9715 -0.2900
H -2.4428 1.2524 -0.0072
H 0.1715 -2.4162 -0.4319
H 2.0297 -1.2266 -1.1927
C -1.4191 1.6164 0.0698
O 0.8134 -2.1384 0.2266
H -1.3726 2.2818 0.9314
C -0.4822 0.4761 0.2666
C 0.5282 0.1606 -0.5577

Vibrational wavenumbers, cm⁻¹: 106, 169, 210, 235, 359, 395, 460, 570, 670, 735, 765, 852, 965, 1004, 1029, 1068, 1106, 1193, 1214, 1367, 1370, 1401, 1411, 1454, 1482, 1498, 1518, 1731, 3045, 3048, 3086, 3115, 3150, 3206, 3654, 3820
Zero-point energy: 75.0 kcal/mol
Entropy at 298.15 K (vibrations below 60 cm^-1 counted as 60): 337.8 J/(mol K)
Rotational constants (GHz): 7.328, 2.380, 1.925

C/C(O)=C\CO, C4H8O2:

14
C4H8O2
H 0.9169 -0.2037 2.2830
H -0.7515 -0.2412 1.6913
H -1.7105 -0.5368 -0.0757
H 2.2273 1.3527 -0.4993
C 0.1335 0.2316 -0.8465
O 1.9062 1.1994 0.3929
H -1.7965 0.0417 -1.7326
C -1.1637 -0.4822 -1.0184
H 0.6712 0.4682 -1.7599
O -0.9924 -1.7865 -1.5714
C 0.1705 0.3295 1.6957
H -0.0088 1.2858 2.1859
H -0.3007 -2.2195 -1.0669
C 0.6986 0.5609 0.3217

Vibrational wavenumbers, cm⁻¹: 70, 133, 171, 284, 322, 412, 438, 484, 504, 544, 806, 854, 966, 1026, 1040, 1069, 1138, 1203, 1226, 1278, 1345, 1397, 1428, 1464, 1486, 1493, 1527, 1737, 3046, 3055, 3098, 3117, 3136, 3168, 3824, 3836
Zero-point energy: 74.5 kcal/mol
Entropy at 298.15 K (vibrations below 60 cm^-1 counted as 60): 348.6 J/(mol K)
Rotational constants (GHz): 7.157, 1.939, 1.680